Distorted molecules: calculated positions (Å) and forces (eV/Å, ±0.009); atoms in the order of the SMILES, hydrogens last

C=C[C@@H](OC/C=C/C(C)(C)C)[N+](=O)[O-]

Energy above the relaxed shape: 6.095 eV

31
positions, forces
C 1.330 -3.530 2.869 -2.876 -0.315 3.196
C 0.151 -2.897 2.806 7.603 1.109 -7.962
C -0.049 -1.964 1.521 2.135 -1.456 2.882
O -1.325 -2.145 1.196 -1.138 -0.696 -2.981
C -1.479 -1.853 -0.210 1.241 5.286 0.432
C -1.245 -0.194 -0.414 3.428 -3.232 -2.658
C -0.148 0.229 -1.197 -3.259 -0.591 0.200
C 0.129 1.669 -1.681 -0.379 -2.661 20.242
C -0.858 2.613 -0.683 -0.526 1.946 -5.901
C 1.494 1.883 -0.946 1.991 4.031 -2.200
C -0.072 1.887 -2.885 0.446 5.775 -16.382
N 0.158 -0.586 2.089 0.011 3.939 0.092
O 1.277 -0.087 1.976 0.240 -1.145 -0.074
O -0.763 0.107 2.563 0.213 -1.962 -0.397
H 1.470 -4.093 3.771 0.288 -0.481 0.270
H 2.133 -3.537 2.236 1.409 0.436 -1.901
H -0.605 -2.817 3.357 -5.728 0.012 5.016
H 0.798 -2.031 0.741 -1.622 -0.133 1.056
H -2.434 -2.026 -0.576 -1.874 -0.742 0.044
H -0.762 -2.244 -0.903 0.681 -0.968 0.277
H -1.952 0.434 0.029 -0.711 0.909 0.595
H 0.503 -0.447 -1.779 -0.385 -0.353 0.761
H -0.820 2.471 0.304 0.421 -1.330 3.720
H -1.940 2.495 -1.044 1.437 0.286 0.494
H -0.557 3.736 -0.792 -0.497 -1.897 -0.321
H 2.291 1.395 -1.573 -0.435 -0.148 1.154
H 1.785 3.074 -1.208 -0.679 -2.695 0.830
H 1.596 1.813 0.199 -0.566 -0.503 -2.102
H 0.299 3.044 -3.058 -1.146 -2.135 0.013
H 0.771 1.422 -3.523 -1.529 0.016 0.335
H -1.107 1.829 -3.412 1.804 -0.306 1.273

Bond to hydrogen, length, relaxed length, force on H away from its neighbour:
C1–H15 1.072 1.080 0.517
C1–H16 1.023 1.081 2.280
C2–H17 0.939 1.082 7.557
C3–H18 1.153 1.092 -1.898
C5–H19 1.037 1.088 1.834
C5–H20 1.071 1.093 0.630
C6–H21 1.044 1.083 1.280
C7–H22 1.104 1.089 -0.412
C9–H23 0.998 1.090 3.885
C9–H24 1.147 1.090 -1.541
C9–H25 1.168 1.090 -1.922
C10–H26 1.125 1.091 -0.887
C10–H27 1.254 1.091 -2.891
C10–H28 1.152 1.090 -2.109
C11–H29 1.227 1.090 -2.361
C11–H30 1.155 1.091 -1.308
C11–H31 1.163 1.091 -2.167

Clc1ccc(COCOCc2ccccc2)cc1

Energy above the relaxed shape: 0.390 eV

33
positions, forces
Cl 0.396 -3.282 -2.438 0.026 0.267 -0.004
C 1.029 -1.982 -1.485 0.535 -1.938 1.470
C 0.988 -0.702 -1.863 -3.005 1.159 -6.107
C 1.444 0.353 -1.179 1.112 1.263 1.913
C 2.039 0.102 0.052 0.185 0.269 0.334
C 2.599 1.217 0.896 0.034 -0.027 0.002
O 1.930 1.362 2.146 -0.015 0.012 0.015
C 0.875 2.281 2.108 -0.001 -0.009 0.002
O -0.135 1.932 1.210 0.010 0.004 -0.013
C -0.849 0.769 1.612 -0.007 -0.011 0.044
C -1.598 0.211 0.438 -0.006 -0.012 -0.012
C -1.786 -1.165 0.333 0.010 0.012 -0.016
C -2.469 -1.705 -0.751 0.000 -0.001 0.025
C -2.966 -0.870 -1.744 -0.010 0.013 -0.022
C -2.785 0.506 -1.642 -0.010 -0.007 -0.007
C -2.107 1.045 -0.555 0.019 0.009 0.023
C 2.114 -1.215 0.506 0.026 -0.014 0.037
C 1.610 -2.261 -0.253 0.043 -0.383 0.182
H 0.465 -0.484 -2.907 1.122 -0.474 2.234
H 1.353 1.373 -1.530 -0.079 -0.143 -0.122
H 3.638 1.005 1.144 -0.003 0.011 0.006
H 2.561 2.159 0.342 -0.001 -0.004 0.007
H 0.501 2.332 3.133 -0.003 0.000 0.002
H 1.230 3.259 1.776 0.000 0.003 -0.001
H -0.154 0.016 1.990 0.000 0.008 -0.007
H -1.535 1.040 2.423 0.004 -0.003 -0.013
H -1.373 -1.818 1.090 0.000 -0.008 0.008
H -2.592 -2.776 -0.829 -0.004 -0.008 -0.005
H -3.486 -1.288 -2.594 0.000 0.000 0.002
H -3.171 1.160 -2.412 0.001 0.001 -0.005
H -1.952 2.112 -0.482 0.002 0.001 -0.004
H 2.571 -1.422 1.466 -0.011 0.006 -0.023
H 1.666 -3.283 0.095 0.030 0.004 0.059

Bond to hydrogen, length, relaxed length, force on H away from its neighbour:
C3–H19 1.188 1.080 -2.544
C4–H20 1.083 1.083 -0.089
C6–H21 1.089 1.089 -0.004
C6–H22 1.093 1.093 -0.007
C8–H23 1.092 1.092 0.003
C8–H24 1.092 1.092 0.003
C10–H25 1.092 1.092 -0.008
C10–H26 1.096 1.096 -0.013
C12–H27 1.082 1.082 0.010
C13–H28 1.081 1.081 0.009
C14–H29 1.081 1.081 -0.002
C15–H30 1.081 1.081 0.004
C16–H31 1.081 1.081 0.001
C17–H32 1.083 1.083 -0.026
C18–H33 1.081 1.081 0.017